Reaction enthalpies from bond strengths (computed, isolated molecules, 298.15 K, bond dissociation enthalpies in kJ/mol, machine-learned potential, ±2 kJ/mol)

C=CC(C)(C)COC(C)=O + F (hydrogen fluoride) -> CF (fluoromethane) + C=CC(C)COC(C)=O: ΔH 68 kJ/mol
  broken: C-C in C=CC(C)(C)COC(C)=O 311, F-H in F (hydrogen fluoride) 570
  formed: C-F in CF (fluoromethane) 461, C-H in C=CC(C)COC(C)=O 352

C=CC(C)(C)CS + Cl (hydrogen chloride) -> C=CC(C)(C)Cl + CS (methanethiol): ΔH 22 kJ/mol
  broken: C-C in C=CC(C)(C)CS 281, Cl-H in Cl (hydrogen chloride) 431
  formed: C-Cl in C=CC(C)(C)Cl 293, C-H in CS (methanethiol) 397